**Calculated electron affinities of radicals (gas phase, 298.15 K, from a machine-learned potential, ±0.5 kcal/mol)**

radical: anion, electron affinity (kcal/mol)
[NH]C(=O)c1coc(N)n1: [NH-]C(=O)c1coc(N)n1, 66.9
[NH]c1nc(C(N)=O)co1: [NH-]c1nc(C(N)=O)co1, 55.9
[NH]C(=O)c1coc(O)n1: [NH-]C(=O)c1coc(O)n1, 70.7
NC(=O)c1coc([O])n1: NC(=O)c1coc([O-])n1, 68.9
[NH]C(=O)c1nc(N)co1: [NH-]C(=O)c1nc(N)co1, 72.9
[NH]c1coc(C(N)=O)n1: [NH-]c1coc(C(N)=O)n1, 41.7